## Calculated geometry (isolated molecules, Å, at the energy minimum)

38
C13H16N4O4S
N -0.538 1.537 3.373
C 0.813 1.298 -1.178
H 3.214 0.577 1.251
H 2.221 -1.006 1.687
H -1.860 1.613 -4.002
C -2.554 0.523 2.569
S -0.605 -2.388 -1.258
C 1.452 -1.494 1.102
N 1.193 -0.626 -0.065
H -0.914 -3.611 -3.188
C -1.860 1.558 3.183
C -1.097 1.698 -3.236
C 0.202 -0.869 -0.999
H 1.823 -2.450 0.753
O 2.201 3.366 0.079
O -2.009 -2.225 -1.025
C 1.549 0.702 -0.160
N 0.287 -1.737 1.907
C 2.600 1.253 0.673
N 2.965 2.474 0.828
H -1.431 2.381 -2.456
O -0.919 0.390 -2.710
H -3.623 0.590 2.432
H 0.689 -2.813 -3.170
C 0.127 0.463 2.954
O 0.105 -3.400 -0.521
C -0.034 0.307 -1.697
H 0.908 2.318 -1.491
C -0.473 -0.626 2.316
H 1.195 0.463 3.141
C -1.850 -0.583 2.116
C -0.372 -2.691 -2.976
H -0.281 -2.465 1.497
H 2.564 4.213 0.349
H -2.349 -1.390 1.595
H -0.791 -1.857 -3.531
H -0.170 2.067 -3.676
H -2.379 2.439 3.537
SMILES: COc1cc(/C=N\O)n(CNc2cccnc2)c1S(C)(=O)=O